Distorted molecules, calculated positions (Å), relaxed positions (Å), forces (eV/Å, ±0.009) and work on the way back, half of force times distance (eV). Atoms in the order of the SMILES, hydrogens last

**CC(=O)CC(=O)/N=C\[SiH3]**

18
positions, relaxed positions, forces, work
C -0.695 -2.702 -0.306 -0.691 -2.748 -0.349 -0.860 -1.666 -1.781 0.075
C -0.363 -1.305 -0.277 -0.385 -1.277 -0.317 -4.302 2.814 0.916 0.068
O -1.206 -0.454 0.165 -1.160 -0.465 0.140 2.660 -2.061 -0.991 0.085
C 0.858 -0.916 -0.920 0.952 -0.859 -0.898 3.846 2.265 -0.213 0.243
C 1.213 0.597 -0.649 1.230 0.611 -0.688 -0.667 -0.834 -1.654 0.021
O 1.334 1.369 -1.573 1.310 1.405 -1.594 0.062 0.069 0.105 -0.001
N 1.507 0.917 0.654 1.500 0.941 0.647 -2.439 2.278 2.769 0.026
C 0.654 1.731 1.339 0.714 1.702 1.306 2.825 -2.251 -1.478 0.142
Si -0.973 2.511 0.775 -0.935 2.481 0.784 0.530 -1.160 -0.044 0.027
H -1.690 -2.949 -0.027 -1.709 -2.919 -0.013 -0.823 0.272 0.483 0.015
H -0.044 -3.248 0.293 0.006 -3.274 0.303 1.288 -1.007 1.096 0.051
H -0.583 -3.125 -1.329 -0.555 -3.142 -1.356 0.207 0.424 0.471 -0.007
H 1.760 -1.409 -0.499 1.741 -1.458 -0.442 -0.680 -0.315 0.113 0.017
H 0.995 -1.107 -2.011 0.947 -1.065 -1.969 -0.848 0.171 0.730 0.039
H 1.015 1.949 2.364 1.051 1.928 2.321 -0.193 -0.132 -0.575 0.010
H -1.942 1.990 1.728 -1.978 1.933 1.668 -0.436 -0.191 -0.045 0.015
H -0.777 3.871 1.131 -0.780 3.919 1.088 0.078 1.226 0.047 0.028
H -1.181 2.276 -0.655 -1.254 2.288 -0.632 -0.246 0.099 0.051 0.010

Sum of the work: 0.866 eV. Energy above the relaxed shape: 0.876 eV

**N#CC(=O)C(=O)Br**

7
positions, relaxed positions, forces, work
N 1.407 1.891 1.193 1.407 1.891 1.193 -0.046 -0.089 0.017 0.000
C 0.794 0.955 0.899 0.794 0.955 0.899 0.404 0.786 -0.118 0.000
C 0.021 -0.241 0.550 0.021 -0.241 0.550 2.020 7.020 -6.697 0.000
O -0.213 -1.033 1.278 -0.233 -1.101 1.342 -2.378 -7.972 7.294 0.528
C -0.421 -0.272 -0.925 -0.421 -0.272 -0.925 0.075 0.349 -0.420 0.000
O -0.157 0.603 -1.678 -0.157 0.603 -1.678 -0.036 -0.027 -0.071 0.000
Br -1.411 -1.834 -1.380 -1.411 -1.834 -1.380 -0.039 -0.067 -0.004 0.000

Sum of the work: 0.528 eV. Energy above the relaxed shape: 0.472 eV

**O=C(CS)OC(=O)CCF**

17
positions, relaxed positions, forces, work
O -0.957 -0.847 2.997 -0.980 -0.922 2.958 -0.710 -0.832 -0.431 0.048
C -0.332 -0.512 2.046 -0.319 -0.466 2.077 0.930 2.186 1.208 0.075
C 1.058 0.167 2.298 1.064 0.105 2.279 0.374 -3.402 -3.587 0.141
S 1.261 1.721 1.547 1.301 1.742 1.544 -0.433 1.701 0.155 0.009
O -0.933 -0.310 0.794 -0.890 -0.356 0.818 0.544 -0.990 2.334 0.062
C -0.140 -0.456 -0.255 -0.128 -0.451 -0.315 0.523 -0.446 -3.308 0.101
O 0.961 -0.971 -0.373 0.955 -0.960 -0.346 -1.724 0.790 1.147 0.025
C -0.941 0.130 -1.416 -0.851 0.160 -1.480 4.335 2.174 -1.247 0.268
C -0.377 -0.339 -2.766 -0.324 -0.333 -2.801 2.745 2.048 -1.173 0.099
F -0.654 -1.626 -2.998 -0.708 -1.652 -2.980 -0.851 -1.779 -0.017 0.046
H 1.845 -0.527 1.780 1.793 -0.539 1.796 -1.254 1.299 1.045 0.033
H 1.189 0.137 3.315 1.247 0.126 3.347 0.352 0.083 2.281 0.046
H 0.384 2.409 2.358 0.441 2.387 2.340 0.569 -0.427 -0.583 0.026
H -1.951 -0.063 -1.365 -1.918 -0.032 -1.389 -2.167 -0.249 0.390 -0.044
H -0.698 1.287 -1.342 -0.707 1.240 -1.398 -0.837 -2.128 -0.141 0.058
H -0.765 0.252 -3.655 -0.738 0.249 -3.622 0.200 -0.444 1.257 0.024
H 0.820 -0.296 -2.855 0.763 -0.297 -2.830 -2.597 0.417 0.671 0.082

Sum of the work: 1.099 eV. Energy above the relaxed shape: 1.127 eV

**COC[C@H]1N[C@H]1C(F)(F)F**

18
positions, relaxed positions, forces, work
C -1.523 2.116 -1.621 -1.524 2.112 -1.638 -0.568 -1.026 -0.807 0.009
O -1.565 0.846 -0.981 -1.562 0.858 -0.995 -1.025 0.763 -0.777 0.008
C -0.419 0.640 -0.255 -0.391 0.635 -0.241 0.278 -0.431 1.284 0.014
C -0.538 -0.730 0.365 -0.514 -0.736 0.351 1.456 0.047 -0.828 0.023
N 0.191 -1.858 -0.330 0.198 -1.832 -0.313 1.719 4.196 0.895 0.068
C 0.554 -1.443 1.047 0.569 -1.463 1.047 0.356 -0.803 -0.478 0.011
C 1.961 -0.958 1.261 1.955 -0.933 1.248 -0.142 0.540 -1.083 0.014
F 2.849 -1.977 1.385 2.834 -1.935 1.353 -0.709 0.952 -0.205 0.029
F 2.359 -0.137 0.245 2.375 -0.137 0.268 0.107 -0.924 0.844 0.011
F 1.995 -0.232 2.373 2.017 -0.232 2.391 0.355 -0.031 0.317 0.007
H -1.427 2.925 -0.929 -1.425 2.924 -0.912 0.172 0.474 0.640 0.005
H -0.717 2.153 -2.359 -0.691 2.166 -2.343 0.068 0.022 0.107 0.002
H -2.472 2.209 -2.144 -2.460 2.227 -2.178 0.052 0.099 -0.014 0.001
H 0.436 0.659 -0.897 0.494 0.697 -0.876 0.766 0.153 -0.279 0.022
H -0.338 1.417 0.532 -0.306 1.388 0.553 0.216 -0.290 -0.180 0.006
H -1.504 -0.937 0.745 -1.509 -0.946 0.724 -0.838 -0.249 0.280 0.000
H -0.328 -2.642 -0.303 -0.345 -2.685 -0.311 -2.157 -3.327 0.145 0.089
H 0.271 -2.087 1.863 0.282 -2.110 1.867 -0.107 -0.165 0.139 0.002

Sum of the work: 0.322 eV. Energy above the relaxed shape: 0.314 eV

**NC(=O)C[C@H](C=O)c1ccc(F)cc1**

24
positions, relaxed positions, forces, work
N 0.988 -2.483 1.844 1.056 -2.449 1.893 2.809 -0.383 3.142 0.166
C 0.040 -1.555 1.856 0.053 -1.538 1.849 -0.873 0.107 -1.820 0.002
O -0.151 -0.787 2.765 -0.125 -0.724 2.737 -0.037 0.561 0.679 0.008
C -0.822 -1.578 0.601 -0.849 -1.624 0.635 -0.761 -0.912 0.656 0.042
C -1.396 -0.253 0.223 -1.356 -0.242 0.247 1.537 0.815 1.779 0.057
C -2.467 -0.379 -0.765 -2.497 -0.321 -0.738 -1.209 2.666 -0.196 0.093
O -2.937 -1.389 -1.200 -2.935 -1.348 -1.195 -0.150 -0.337 -0.350 -0.008
C -0.267 0.619 -0.311 -0.262 0.641 -0.311 0.318 0.751 -0.815 0.009
C 0.217 0.492 -1.650 0.175 0.471 -1.625 -0.797 -0.144 1.586 0.038
C 1.266 1.286 -2.133 1.199 1.254 -2.146 -1.087 -1.643 -2.555 0.079
C 1.805 2.291 -1.373 1.778 2.207 -1.326 -1.828 -2.860 2.057 0.193
F 2.775 2.985 -1.848 2.768 2.968 -1.820 1.602 1.678 -0.442 -0.026
C 1.411 2.304 -0.020 1.373 2.403 -0.019 1.058 3.615 1.254 0.159
C 0.349 1.572 0.519 0.346 1.612 0.484 0.600 -0.795 -2.487 0.027
H 1.647 -2.500 2.668 1.647 -2.475 2.703 -1.323 0.076 -1.354 -0.023
H 1.193 -3.161 1.164 1.190 -3.120 1.162 -0.293 -0.355 -1.064 -0.006
H -1.674 -2.211 0.846 -1.695 -2.265 0.890 -0.101 -0.301 0.127 0.012
H -0.372 -2.061 -0.258 -0.337 -2.092 -0.206 0.442 -0.012 -0.046 0.007
H -1.798 0.230 1.191 -1.750 0.241 1.147 0.358 -0.528 -1.525 0.039
H -2.832 0.708 -1.021 -2.917 0.655 -1.036 0.053 -1.688 -0.225 0.044
H -0.290 -0.266 -2.262 -0.286 -0.279 -2.255 0.554 0.397 -0.077 -0.002
H 1.544 1.039 -3.201 1.545 1.137 -3.161 0.044 0.835 1.400 0.069
H 1.886 3.179 0.600 1.855 3.155 0.585 -0.856 -1.939 -0.998 0.044
H -0.002 1.652 1.503 0.025 1.732 1.509 -0.058 0.397 1.272 0.019

Sum of the work: 1.043 eV. Energy above the relaxed shape: 1.052 eV

**C#C/C=C(/C)c1ccc(OC)cc1**

25
positions, relaxed positions, forces, work
C -1.292 -2.741 2.416 -1.252 -2.757 2.406 -0.935 0.745 -3.100 -0.009
C -1.664 -2.419 1.252 -1.613 -2.470 1.288 2.208 -1.695 6.403 0.215
C -2.152 -2.201 0.002 -2.107 -2.194 -0.018 2.556 4.632 -1.699 0.091
C -1.799 -1.151 -0.836 -1.729 -1.174 -0.817 2.107 -1.005 2.779 0.112
C -2.430 -0.986 -2.123 -2.422 -0.979 -2.136 -1.651 -0.829 -1.056 -0.003
C -0.623 -0.216 -0.462 -0.661 -0.215 -0.471 -4.783 -0.297 -1.953 0.100
C -0.733 1.128 -0.757 -0.793 1.146 -0.785 -3.258 -0.305 -1.783 0.120
C 0.196 2.053 -0.502 0.198 2.055 -0.468 2.102 -0.395 0.697 0.014
C 1.400 1.683 0.078 1.369 1.625 0.159 -3.079 -6.930 1.070 0.292
O 2.242 2.568 0.381 2.286 2.591 0.426 4.196 2.846 1.471 0.158
C 3.463 2.181 1.099 3.466 2.185 1.094 -1.381 -1.012 0.213 -0.005
C 1.486 0.202 0.495 1.532 0.277 0.459 2.059 4.609 -0.990 0.238
C 0.468 -0.647 0.133 0.519 -0.626 0.145 4.000 -2.820 2.310 0.086
H -0.925 -3.055 3.395 -0.921 -2.990 3.386 -0.361 0.399 -0.934 0.016
H -2.822 -2.841 -0.330 -2.884 -2.860 -0.371 -3.232 -2.894 -1.559 0.160
H -1.748 -1.005 -2.931 -1.697 -0.933 -2.949 1.095 0.209 -0.742 0.042
H -2.918 -0.024 -2.161 -2.980 -0.043 -2.150 -0.500 0.209 -0.217 0.012
H -3.133 -1.820 -2.382 -3.122 -1.788 -2.331 0.229 0.895 0.593 0.031
H -1.667 1.449 -1.292 -1.691 1.503 -1.269 0.982 -0.202 0.703 -0.009
H 0.097 3.045 -0.735 0.088 3.105 -0.696 -0.538 2.259 -0.658 0.057
H 3.192 1.706 2.085 3.236 1.744 2.065 0.128 0.638 -0.915 0.024
H 4.003 1.410 0.521 4.032 1.469 0.496 -0.044 0.665 0.111 0.018
H 4.008 3.097 1.258 4.054 3.085 1.234 0.158 0.012 -0.152 0.005
H 2.493 -0.037 0.918 2.433 -0.087 0.929 -1.417 -0.555 -0.299 0.055
H 0.676 -1.713 0.374 0.661 -1.671 0.376 -0.641 0.819 -0.293 0.022

Sum of the work: 1.841 eV. Energy above the relaxed shape: 1.843 eV